Distorted molecules: calculated positions (Å) and forces (kJ/mol/Å, ±0.9); atoms in the order of the SMILES, hydrogens last

CS[C@H]1[C@@H]2[C@@H](CC(=O)O)[C@H]12

Energy above the relaxed shape: 842.8 kJ/mol

atom x y z Fx Fy Fz
C1 -3.607 -1.382 -0.033 79.3 338.9 -749.2
S2 -2.229 -2.030 -0.968 256.2 -55.2 -51.7
C3 -0.953 -0.543 -0.987 -497.6 -249.5 -612.9
C4 -0.325 -0.237 0.145 357.8 43.9 733.8
C5 0.793 0.493 -0.422 507.4 173.2 -465.8
C6 2.263 0.435 0.031 -554.4 666.3 315.0
C7 2.220 1.721 1.089 926.9 -1564.4 -615.6
O8 1.656 2.570 1.289 -1785.3 1907.6 80.9
O9 3.216 1.678 1.792 1193.0 -137.6 644.2
C10 0.629 -0.832 -1.027 -537.6 -129.9 21.1
H11 -4.423 -1.958 -0.228 -201.6 -191.5 112.6
H12 -3.891 -0.528 -0.951 29.9 -131.4 287.9
H13 -3.135 -0.888 0.688 24.2 152.1 392.1
H14 -1.423 0.213 -1.734 103.8 -89.1 128.2
H15 -0.408 -0.519 1.339 2.6 52.0 -344.9
H16 0.773 1.390 -1.257 -91.5 -174.9 219.8
H17 3.123 0.571 -0.458 233.7 48.2 -290.7
H18 2.364 -0.250 0.704 74.2 -460.6 355.2
H19 3.482 2.585 2.303 -166.2 -310.0 -184.7
H20 0.934 -1.892 -0.987 45.4 112.1 24.6

CCC(=N)CN

Energy above the relaxed shape: 121.0 kJ/mol

atom x y z Fx Fy Fz
C1 0.955 -1.834 -1.293 -7.6 -8.6 -29.1
C2 -0.008 -0.681 -1.087 82.5 -10.9 109.8
C3 0.231 -0.046 0.349 -1268.3 424.4 -1204.8
N4 1.034 -0.340 1.069 1004.0 -334.9 960.0
C5 -0.912 1.070 0.529 106.8 -56.3 66.3
N6 -0.606 1.811 1.743 -15.4 14.8 7.6
H7 0.797 -2.295 -2.267 6.9 -6.5 -0.1
H8 1.986 -1.493 -1.230 1.3 0.4 -0.9
H9 0.820 -2.590 -0.523 -1.0 -3.1 0.8
H10 -1.044 -1.019 -1.194 5.3 9.3 28.4
H11 0.129 0.079 -1.862 7.8 10.1 21.2
H12 0.933 0.226 1.914 34.9 -10.7 35.5
H13 -1.877 0.574 0.659 15.5 -14.3 0.4
H14 -1.006 1.696 -0.365 25.6 -20.6 -3.0
H15 -1.424 2.292 2.086 3.5 2.9 9.1
H16 0.101 2.512 1.567 -1.7 4.1 -1.3

CO[C@](O)(CO)CP(C)C

Energy above the relaxed shape: 591.6 kJ/mol

atom x y z Fx Fy Fz
C1 0.311 -2.787 0.466 505.6 943.6 716.3
O2 1.277 -1.880 -0.126 -62.1 115.8 126.4
C3 0.655 -0.610 -0.447 562.7 -106.4 -268.2
O4 -0.143 -0.957 -1.399 -733.9 10.4 -183.3
C5 1.750 0.139 -1.224 673.3 -1014.6 421.7
O6 2.364 -0.849 -2.417 -87.9 -154.6 309.5
C7 0.200 0.266 0.627 -485.0 -392.3 71.5
P8 -0.583 1.702 0.022 -29.4 392.9 17.3
C9 -2.343 1.263 -0.425 180.5 35.2 356.6
C10 -0.793 2.597 1.759 -8.6 -420.4 -150.0
H11 0.929 -3.463 0.558 499.6 -747.4 118.4
H12 0.188 -2.378 1.585 -61.7 -99.4 -229.6
H13 -0.436 -3.013 0.003 -831.8 -180.1 -521.7
H14 0.175 -1.244 -2.242 136.9 3.8 -18.7
H15 2.678 0.226 -0.579 -109.7 44.1 -69.2
H16 1.503 0.896 -1.675 -258.7 746.9 -452.5
H17 2.564 -1.833 -1.982 -95.2 398.3 -108.0
H18 1.051 0.414 1.193 117.4 56.2 175.8
H19 -0.744 -0.339 1.146 252.2 115.1 -32.8
H20 -2.683 0.683 0.429 -64.4 -2.6 -1.6
H21 -2.212 0.652 -1.219 -12.3 -172.6 -266.0
H22 -2.895 2.147 -0.591 -57.3 74.6 -26.5
H23 -1.338 1.860 2.373 62.0 -10.0 19.3
H24 0.170 2.821 2.163 13.3 81.6 17.4
H25 -1.564 3.232 1.549 -105.8 281.9 -22.1

C=CC[SiH2]OCc1ccc(C(F)(F)F)cc1

Energy above the relaxed shape: 35.7 kJ/mol

atom x y z Fx Fy Fz
C1 1.160 -1.575 -1.256 140.0 3.3 28.4
C2 0.081 -2.305 -1.382 -31.2 -25.2 -45.2
C3 -1.256 -1.778 -1.667 -115.5 84.7 19.8
Si4 -2.480 -2.106 -0.270 -26.3 90.0 -41.1
O5 -2.086 -1.412 1.172 12.5 8.5 -30.7
C6 -2.102 -0.004 1.338 -216.4 49.6 -33.3
C7 -0.819 0.650 1.034 161.4 85.5 -94.2
C8 0.363 0.220 1.701 -121.5 49.0 -92.6
C9 1.576 0.785 1.405 1.4 16.9 45.7
C10 1.643 1.831 0.479 206.9 -46.3 73.3
C11 2.999 2.420 0.142 44.3 -190.2 14.6
F12 2.954 3.636 -0.313 -11.7 106.5 -23.3
F13 3.831 2.386 1.209 -34.9 11.4 -49.9
F14 3.606 1.663 -0.838 -36.2 46.4 71.1
C15 0.551 2.257 -0.177 -209.9 50.7 -97.8
C16 -0.708 1.677 0.052 60.8 -130.9 169.4
H17 1.142 -0.519 -1.319 -9.0 90.7 -11.4
H18 2.132 -2.019 -1.079 -9.9 -4.6 7.0
H19 0.187 -3.355 -1.309 -3.3 -98.7 8.9
H20 -1.719 -2.204 -2.567 17.0 -12.1 8.5
H21 -1.217 -0.685 -1.842 2.4 -37.7 7.5
H22 -2.554 -3.515 -0.016 -3.4 -72.5 17.8
H23 -3.824 -1.570 -0.694 37.1 -14.1 10.9
H24 -2.950 0.496 0.729 114.7 -80.2 60.6
H25 -2.388 0.167 2.375 11.8 4.2 13.2
H26 0.281 -0.574 2.405 2.1 -40.7 43.1
H27 2.424 0.455 1.985 29.2 10.6 -27.3
H28 0.615 3.055 -0.894 13.2 17.5 -16.4
H29 -1.598 1.991 -0.447 -25.8 27.8 -36.6